Bond lengths and angles (calculated, isolated molecules, atoms numbered as in the SMILES, hydrogens last):

**NN1CC[C@@H](Cl)C1**

bond	length (Å)
N1-N2	1.417
N2-C3	1.462
C3-C4	1.531
C4-C5	1.542
C5-Cl6	1.785
C5-C7	1.520
C7-N2	1.455
N1-H8	1.021
N1-H9	1.011
C3-H10	1.102
C3-H11	1.088
C4-H12	1.087
C4-H13	1.086
C5-H14	1.084
C7-H15	1.100
C7-H16	1.086

angle	value (degrees)
N1-N2-C3	114.8
N1-N2-C7	110.7
C3-N2-C7	104.1
N2-C3-C4	103.6
C3-C4-C5	103.8
C4-C5-Cl6	113.2
C4-C5-C7	104.5
Cl6-C5-C7	112.0
C5-C7-N2	101.3

**NN1CC[C@@H](O)C1**

bond	length (Å)
N1-N2	1.419
N2-C3	1.462
C3-C4	1.535
C4-C5	1.545
C5-O6	1.417
C5-C7	1.519
C7-N2	1.460
N1-H8	1.011
N1-H9	1.021
C3-H10	1.100
C3-H11	1.086
C4-H12	1.087
C4-H13	1.088
C5-H14	1.086
O6-H15	0.962
C7-H16	1.103
C7-H17	1.088

angle	value (degrees)
N1-N2-C3	110.5
N1-N2-C7	115.5
C3-N2-C7	103.7
N2-C3-C4	103.6
C3-C4-C5	104.6
C4-C5-O6	112.0
C4-C5-C7	102.4
O6-C5-C7	110.6
C5-C7-N2	100.7

**NN1CCCC1**

bond	length (Å)
N1-N2	1.419
N2-C3	1.457
C3-C4	1.527
C4-C5	1.550
C5-C6	1.526
C6-N2	1.459
N1-H7	1.022
N1-H8	1.011
C3-H9	1.102
C3-H10	1.087
C4-H11	1.087
C4-H12	1.088
C5-H13	1.088
C5-H14	1.087
C6-H15	1.089
C6-H16	1.104

angle	value (degrees)
N1-N2-C3	110.4
N1-N2-C6	114.6
C3-N2-C6	103.8
N2-C3-C4	103.2
C3-C4-C5	104.3
C4-C5-C6	103.9
C5-C6-N2	103.1

**O=C(O)[C@@H]1CCN(C(F)(F)F)C1**

bond	length (Å)
O1=C2	1.202
C2-O3	1.349
C2-C4	1.506
C4-C5	1.538
C5-C6	1.523
C6-N7	1.467
N7-C8	1.396
C8-F9	1.333
C8-F10	1.354
C8-F11	1.332
N7-C12	1.465
C12-C4	1.545
O3-H13	0.966
C4-H14	1.089
C5-H15	1.086
C5-H16	1.087
C6-H17	1.086
C6-H18	1.096
C12-H19	1.085
C12-H20	1.096

angle	value (degrees)
O1-C2-O3	122.7
O1-C2-C4	126.6
O3-C2-C4	110.8
C2-C4-C5	113.5
C2-C4-C12	110.1
C5-C4-C12	105.4
C4-C5-C6	104.3
C5-C6-N7	101.7
C6-N7-C8	115.5
C6-N7-C12	105.7
C8-N7-C12	114.7
N7-C8-F9	110.6
N7-C8-F10	114.3
N7-C8-F11	110.7